Calculated positions (Å) and forces (eV/Å, ±0.009), a distorted molecule. Atoms in the order of the SMILES, hydrogens last

# CP(C)C[C@H](O)CO

Energy above the relaxed shape: 0.589 eV

atom x y z Fx Fy Fz
C1 -1.486 -1.591 -1.128 0.003 0.011 -0.031
P2 -1.019 0.183 -1.146 0.045 0.011 -0.080
C3 -0.160 0.265 -2.762 -0.037 -0.021 -0.024
C4 0.445 0.144 -0.029 -0.690 -0.961 0.658
C5 -0.025 0.075 1.471 5.137 7.946 -2.276
O6 -0.721 1.347 1.738 -0.146 -1.228 0.074
C7 1.243 0.248 2.369 -0.686 -0.862 0.085
O8 2.007 1.415 2.151 -0.517 -0.275 -0.255
H9 -2.276 -1.766 -1.858 0.006 -0.004 0.017
H10 -1.874 -1.861 -0.148 -0.019 -0.015 0.018
H11 -0.636 -2.234 -1.364 0.011 -0.006 -0.003
H12 0.292 1.248 -2.886 0.006 0.016 0.000
H13 0.616 -0.497 -2.844 0.004 -0.006 0.005
H14 -0.882 0.122 -3.565 0.000 0.010 -0.018
H15 1.050 -0.746 -0.227 0.034 -0.011 -0.167
H16 1.059 1.021 -0.243 -0.102 0.010 0.444
H17 -0.532 -0.716 1.693 -3.217 -4.681 1.390
H18 -1.342 1.489 1.015 -0.019 -0.002 0.026
H19 1.899 -0.603 2.189 0.096 0.033 0.078
H20 0.887 0.203 3.402 0.125 0.034 0.080
H21 1.387 2.149 2.204 -0.036 0.001 -0.021